## Reaction thermochemistry (computed, gas phase, 298.15 K, from a machine-learned potential, ±0.02 eV)

{"reaction": "CC(CC#N)=[N+]=[N-] + water (O) -> CC(O)CC#N + nitrogen (N#N)", "type": "exchange of diazo nitrogen for water", "reaction_enthalpy_ev": -2.741, "gibbs_energy_of_reaction_ev": -2.669}
{"reaction": "CC(CC(=O)O)=[N+]=[N-] + water (O) -> CC(O)CC(=O)O + nitrogen (N#N)", "type": "exchange of diazo nitrogen for water", "reaction_enthalpy_ev": -2.751, "gibbs_energy_of_reaction_ev": -2.671}
{"reaction": "CC(CN)=[N+]=[N-] + chlorine (ClCl) -> [N-]=[N+]=C(CN)CCl + hydrogen chloride (Cl)", "type": "chlorination of a saturated carbon", "reaction_enthalpy_ev": -1.275, "gibbs_energy_of_reaction_ev": -1.235}
{"reaction": "CC(CO)=[N+]=[N-] + methane (C) -> ethane (CC) + [N-]=[N+]=CCO", "type": "exchange of groups with methane", "reaction_enthalpy_ev": 0.181, "gibbs_energy_of_reaction_ev": 0.174}
{"reaction": "CC(Cc1ccccc1)=[N+]=[N-] + nitric acid (O[N+](=O)[O-]) -> CC(Cc1ccc([N+](=O)[O-])cc1)=[N+]=[N-] + water (O)", "type": "nitration of the aromatic ring with nitric acid", "reaction_enthalpy_ev": -1.316, "gibbs_energy_of_reaction_ev": -1.251}
{"reaction": "CC(Cl)=[N+]=[N-] + chlorine (ClCl) -> [N-]=[N+]=C(Cl)CCl + hydrogen chloride (Cl)", "type": "chlorination of a saturated carbon", "reaction_enthalpy_ev": -1.166, "gibbs_energy_of_reaction_ev": -1.133}
{"reaction": "CC(N)=[N+]=[N-] + chlorine (ClCl) -> [N-]=[N+]=C(N)CCl + hydrogen chloride (Cl)", "type": "chlorination of a saturated carbon", "reaction_enthalpy_ev": -1.268, "gibbs_energy_of_reaction_ev": -1.234}
{"reaction": "CC(O)=[N+]=[N-] + chlorine (ClCl) -> [N-]=[N+]=C(O)CCl + hydrogen chloride (Cl)", "type": "chlorination of a saturated carbon", "reaction_enthalpy_ev": -1.261, "gibbs_energy_of_reaction_ev": -1.224}
{"reaction": "CN(C)CC=[N+]=[N-] + water (O) -> CN(C)CCO + nitrogen (N#N)", "type": "exchange of diazo nitrogen for water", "reaction_enthalpy_ev": -2.533, "gibbs_energy_of_reaction_ev": -2.484}
{"reaction": "COC(=O)C(C)=[N+]=[N-] + methane (C) -> CC(C)=[N+]=[N-] + methyl formate (COC=O)", "type": "exchange of groups with methane", "reaction_enthalpy_ev": 0.668, "gibbs_energy_of_reaction_ev": 0.590}
{"reaction": "COC(C)=[N+]=[N-] + chlorine (ClCl) -> COC(CCl)=[N+]=[N-] + hydrogen chloride (Cl)", "type": "chlorination of a saturated carbon", "reaction_enthalpy_ev": -1.193, "gibbs_energy_of_reaction_ev": -1.162}